# Conformers, calculated (gas phase, atoms numbered as in the SMILES, hydrogens last, ±0.4 kJ/mol)

## Cc1nc(O)co1

| conformer | shape | energy above the lowest (kJ/mol) |
| --- | --- | --- |
| 1 | N3-C4-O5-H11 0° | 0.0 |
| 2 | N3-C4-O5-H11 179° | 12.3 |

## COC[Si@@](C)(COC(=O)c1cn[nH]c1NN)n1cncn1

| conformer | shape | energy above the lowest (kJ/mol) |
| --- | --- | --- |
| 1 | C1-O2-C3-Si4 -180°; O2-C3-Si4-C5 -176°; C3-Si4-C6-O7 -81°; Si4-C6-O7-C8 4°; C6-O7-C8-O9 -1° | 0.0 |
| 2 | C1-O2-C3-Si4 -172°; O2-C3-Si4-C5 -63°; C3-Si4-C6-O7 54°; Si4-C6-O7-C8 -165°; C6-O7-C8-O9 -2°; hydrogen bond N15-H···N21 2.17 Å | 3.8 |
| 3 | C1-O2-C3-Si4 -163°; O2-C3-Si4-C5 -61°; C3-Si4-C6-O7 92°; Si4-C6-O7-C8 -82°; C6-O7-C8-O9 -7°; hydrogen bond N16-H···N19 2.28 Å | 6.5 |
| 4 | C1-O2-C3-Si4 -178°; O2-C3-Si4-C5 -64°; C3-Si4-C6-O7 -179°; Si4-C6-O7-C8 -173°; C6-O7-C8-O9 -1°; hydrogen bond N15-H···O9 2.18 Å | 13.6 |
| 5 | C1-O2-C3-Si4 99°; O2-C3-Si4-C5 53°; C3-Si4-C6-O7 -70°; Si4-C6-O7-C8 -89°; C6-O7-C8-O9 0°; hydrogen bond N15-H···O9 2.19 Å | 18.9 |

## CN(C)c1ncc(S(C)(=O)=O)c2nncnc12

| conformer | shape | energy above the lowest (kJ/mol) |
| --- | --- | --- |
| 1 | C1-N2-C4-N5 161°; C6-C7-S8-C9 121° | 0.0 |
| 2 | C1-N2-C4-N5 -6°; C6-C7-S8-C9 -123° | 0.3 |

## C=C(/C=N/O)c1cc(C[C@@H](C)[C@H](F)[C@@H](CN)N2CC2)co1

| conformer | shape | energy above the lowest (kJ/mol) |
| --- | --- | --- |
| 1 | C1-C2-C3-N4 179°; C3-N4-O5-H25 -180°; C1-C2-C6-C7 178°; C7-C8-C9-C10 58°; C8-C9-C10-C11 61° | 0.0 |
| 2 | C1-C2-C3-N4 -25°; C3-N4-O5-H25 178°; C1-C2-C6-C7 175°; C7-C8-C9-C10 99°; C8-C9-C10-C11 173° | 3.8 |
| 3 | C1-C2-C3-N4 29°; C3-N4-O5-H25 -178°; C1-C2-C6-C7 -173°; C7-C8-C9-C10 65°; C8-C9-C10-C11 70° | 8.2 |
| 4 | C1-C2-C3-N4 31°; C3-N4-O5-H25 -178°; C1-C2-C6-C7 -173°; C7-C8-C9-C10 -52°; C8-C9-C10-C11 154° | 10.0 |
| 5 | C1-C2-C3-N4 179°; C3-N4-O5-H25 180°; C1-C2-C6-C7 179°; C7-C8-C9-C10 -99°; C8-C9-C10-C11 63° | 11.8 |

## C1CC[C@@H]2c3[nH]nnc3[C@H](OCc3nnon3)S[C@H]2C1

| conformer | shape | energy above the lowest (kJ/mol) |
| --- | --- | --- |
| 1 | C9-C10-O11-C12 167°; C10-O11-C12-C13 -81°; O11-C12-C13-N14 73°; C5 on C4 equatorial; S18 on C19 equatorial | 0.0 |
| 2 | C9-C10-O11-C12 -68°; C10-O11-C12-C13 78°; O11-C12-C13-N14 68°; C5 on C4 equatorial; S18 on C19 equatorial | 0.2 |
| 3 | C9-C10-O11-C12 -58°; C10-O11-C12-C13 -86°; O11-C12-C13-N14 -51°; C5 on C4 equatorial; S18 on C19 equatorial | 1.2 |
| 4 | C9-C10-O11-C12 78°; C10-O11-C12-C13 80°; O11-C12-C13-N14 79°; C5 on C4 equatorial; S18 on C19 equatorial | 3.4 |
| 5 | C9-C10-O11-C12 70°; C10-O11-C12-C13 175°; O11-C12-C13-N14 -74°; C5 on C4 equatorial; S18 on C19 equatorial | 3.5 |

## C1CC[C@H]2S[C@H](OCc3nnon3)c3nn[nH]c3[C@H]2C1

| conformer | shape | energy above the lowest (kJ/mol) |
| --- | --- | --- |
| 1 | S5-C6-O7-C8 71°; C6-O7-C8-C9 75°; O7-C8-C9-N10 79°; S5 on C4 axial; C18 on C19 equatorial | 0.0 |
| 2 | S5-C6-O7-C8 71°; C6-O7-C8-C9 80°; O7-C8-C9-N10 -73°; S5 on C4 axial; C18 on C19 equatorial | 0.9 |
| 3 | S5-C6-O7-C8 -61°; C6-O7-C8-C9 -79°; O7-C8-C9-N10 -68°; S5 on C4 axial; C18 on C19 equatorial | 3.6 |
| 4 | S5-C6-O7-C8 168°; C6-O7-C8-C9 175°; O7-C8-C9-N10 -68°; S5 on C4 axial; C18 on C19 equatorial | 3.8 |
| 5 | S5-C6-O7-C8 161°; C6-O7-C8-C9 -79°; O7-C8-C9-N10 -79°; S5 on C4 axial; C18 on C19 equatorial | 4.6 |